Vibrations, computed (isolated molecules, harmonic)

C=C/C=C/N[C@H](N)C=C, C7H12N2:

Vibrational wavenumbers, cm⁻¹: 65, 78, 122, 137, 173, 248, 286, 314, 334, 349, 465, 491, 510, 568, 651, 666, 696, 839, 867, 889, 920, 950, 962, 966, 1015, 1024, 1030, 1067, 1154, 1203, 1204, 1234, 1296, 1317, 1320, 1340, 1360, 1417, 1454, 1465, 1515, 1653, 1661, 1698, 1704, 3044, 3140, 3149, 3157, 3161, 3168, 3173, 3243, 3252, 3495, 3584, 3600
Zero-point energy: 114.1 kcal/mol
Entropy at 298.15 K (vibrations below 60 cm^-1 counted as 60): 412.8 J/(mol K)
Rotational constants (GHz): 4.992, 0.648, 0.607

C=C/C=C\N[C@H](N)C=C, C7H12N2:

Vibrational wavenumbers, cm⁻¹: 46, 61, 99, 117, 141, 250, 288, 305, 347, 393, 432, 475, 554, 627, 673, 692, 722, 792, 861, 904, 912, 934, 958, 963, 1007, 1022, 1031, 1080, 1131, 1151, 1212, 1227, 1285, 1319, 1326, 1345, 1400, 1413, 1448, 1468, 1501, 1649, 1656, 1695, 1703, 3036, 3141, 3150, 3156, 3161, 3176, 3188, 3244, 3252, 3494, 3569, 3585
Zero-point energy: 114.0 kcal/mol
Entropy at 298.15 K (vibrations below 60 cm^-1 counted as 60): 419.5 J/(mol K)
Rotational constants (GHz): 4.074, 0.647, 0.621

C=C/C=C/N[C@H]([SiH3])C=C, C7H13NSi:

Vibrational wavenumbers, cm⁻¹: 49, 92, 98, 120, 154, 161, 195, 232, 262, 298, 366, 421, 468, 530, 578, 611, 647, 661, 688, 834, 851, 887, 928, 931, 941, 944, 957, 964, 966, 1008, 1017, 1023, 1115, 1166, 1208, 1248, 1286, 1317, 1319, 1333, 1350, 1446, 1463, 1526, 1654, 1684, 1707, 2242, 2260, 2267, 3014, 3140, 3145, 3149, 3157, 3165, 3173, 3242, 3246, 3617
Zero-point energy: 112.3 kcal/mol
Entropy at 298.15 K (vibrations below 60 cm^-1 counted as 60): 439.9 J/(mol K)
Rotational constants (GHz): 2.581, 0.621, 0.563

C=C/C=C\N[C@H]([SiH3])C=C, C7H13NSi:

Vibrational wavenumbers, cm⁻¹: 34, 75, 92, 104, 116, 159, 205, 235, 295, 316, 381, 402, 507, 574, 603, 628, 651, 685, 727, 785, 840, 902, 928, 932, 936, 947, 952, 962, 964, 1006, 1020, 1025, 1089, 1156, 1196, 1218, 1281, 1318, 1324, 1338, 1397, 1450, 1466, 1504, 1648, 1681, 1700, 2246, 2257, 2269, 3017, 3136, 3142, 3148, 3155, 3174, 3194, 3243, 3244, 3583
Zero-point energy: 112.3 kcal/mol
Entropy at 298.15 K (vibrations below 60 cm^-1 counted as 60): 442.9 J/(mol K)
Rotational constants (GHz): 2.340, 0.640, 0.575

C=CC[C@H](C=C)N/C=C\CCl, C9H14ClN:

Vibrational wavenumbers, cm⁻¹: 28, 47, 71, 80, 86, 100, 138, 221, 225, 273, 310, 376, 418, 439, 487, 514, 624, 639, 648, 684, 730, 747, 886, 930, 942, 945, 947, 962, 967, 1012, 1020, 1023, 1051, 1091, 1156, 1182, 1192, 1224, 1258, 1280, 1294, 1303, 1312, 1326, 1358, 1365, 1423, 1457, 1461, 1484, 1498, 1510, 1690, 1695, 1701, 2970, 3040, 3083, 3092, 3141, 3142, 3148, 3155, 3165, 3184, 3219, 3238, 3239, 3534
Zero-point energy: 133.2 kcal/mol
Entropy at 298.15 K (vibrations below 60 cm^-1 counted as 60): 478.5 J/(mol K)
Rotational constants (GHz): 1.135, 0.608, 0.422

C=CC[C@H](C=C)N/C=C\NC(C)=O, C10H16N2O:

Vibrational wavenumbers, cm⁻¹: 40, 52, 64, 69, 75, 94, 122, 144, 177, 217, 245, 289, 307, 338, 420, 423, 482, 497, 515, 580, 606, 631, 649, 680, 718, 748, 796, 856, 913, 922, 937, 940, 956, 966, 1015, 1021, 1024, 1046, 1059, 1061, 1079, 1122, 1196, 1213, 1265, 1272, 1287, 1318, 1325, 1332, 1363, 1369, 1408, 1430, 1454, 1460, 1479, 1484, 1496, 1523, 1563, 1689, 1692, 1722, 1732, 3020, 3036, 3056, 3092, 3130, 3140, 3142, 3143, 3146, 3162, 3176, 3221, 3235, 3238, 3486, 3641
Zero-point energy: 155.9 kcal/mol
Entropy at 298.15 K (vibrations below 60 cm^-1 counted as 60): 512.6 J/(mol K)
Rotational constants (GHz): 1.050, 0.547, 0.449